## Bond dissociation enthalpies (computed, gas phase, 298.15 K, from a machine-learned potential, ±0.5 kcal/mol)

### CS(=O)(=O)c1cc(C2CC2)n[nH]1

| bond | radicals formed | bond dissociation enthalpy (kcal/mol) |
| --- | --- | --- |
| C-S | methyl radical ([CH3]) + O=[S](=O)c1cc(C2CC2)n[nH]1 | 73.1 |
| C-S | C[S](=O)=O + [c]1cc(C2CC2)n[nH]1 | 87.5 |
| C-C | CS(=O)(=O)c1c[c]n[nH]1 + [CH]1CC1 | 119.8 |
| C-H | [CH2]S(=O)(=O)c1cc(C2CC2)n[nH]1 + hydrogen atom ([H]) | 104.1 |
| C-H | CS(=O)(=O)c1[c]c(C2CC2)n[nH]1 + hydrogen atom ([H]) | 121.4 |
| C-H | CS(=O)(=O)c1cc([C]2CC2)n[nH]1 + hydrogen atom ([H]) | 101.7 |
| C-H | CS(=O)(=O)c1cc(C2[CH]C2)n[nH]1 + hydrogen atom ([H]) | 109.0 |
| N-H | CS(=O)(=O)C1=CC(C2CC2)=N[N]1 + hydrogen atom ([H]) | 103.2 |

### Cc1cnc(CCO)o1

| bond | radicals formed | bond dissociation enthalpy (kcal/mol) |
| --- | --- | --- |
| C-C | methyl radical ([CH3]) + OCCc1nc[c]o1 | 115.1 |
| C-C | Cc1cn[c]o1 + [CH2]CO | 115.5 |
| C-C | [CH2]c1ncc(C)o1 + [CH2]O | 77.3 |
| C-O | [CH2]Cc1ncc(C)o1 + hydroxyl radical ([OH]) | 97.6 |
| C-H | [CH2]c1cnc(CCO)o1 + hydrogen atom ([H]) | 88.1 |
| C-H | Cc1[c]nc(CCO)o1 + hydrogen atom ([H]) | 119.5 |
| C-H | Cc1cnc([CH]CO)o1 + hydrogen atom ([H]) | 89.3 |
| C-H | Cc1cnc(C[CH]O)o1 + hydrogen atom ([H]) | 94.9 |
| O-H | Cc1cnc(CC[O])o1 + hydrogen atom ([H]) | 108.2 |

### CC=Cc1cccc(C(=O)OC)c1

| bond | radicals formed | bond dissociation enthalpy (kcal/mol) |
| --- | --- | --- |
| C-C | methyl radical ([CH3]) + [CH]=Cc1cccc(C(=O)OC)c1 | 101.7 |
| C-C | [CH]=CC + COC(=O)c1c[c]ccc1 | 117.0 |
| C-C | CC=Cc1c[c]ccc1 + CO[C]=O | 107.8 |
| C-O | CC=Cc1cccc([C]=O)c1 + methoxy radical (C[O]) | 100.5 |
| C-O | CC=Cc1cccc(C([O])=O)c1 + methyl radical ([CH3]) | 87.4 |
| C-H | [CH2]C=Cc1cccc(C(=O)OC)c1 + hydrogen atom ([H]) | 83.0 |
| C-H | C[C]=Cc1cccc(C(=O)OC)c1 + hydrogen atom ([H]) | 107.8 |
| C-H | CC=[C]c1cccc(C(=O)OC)c1 + hydrogen atom ([H]) | 104.7 |
| C-H | CC=Cc1[c]ccc(C(=O)OC)c1 + hydrogen atom ([H]) | 112.1 |
| C-H | CC=Cc1c[c]cc(C(=O)OC)c1 + hydrogen atom ([H]) | 112.9 |
| C-H | CC=Cc1cc[c]c(C(=O)OC)c1 + hydrogen atom ([H]) | 114.0 |
| C-H | [CH2]OC(=O)c1cccc(C=CC)c1 + hydrogen atom ([H]) | 99.1 |
| C-H | CC=Cc1[c]c(C(=O)OC)ccc1 + hydrogen atom ([H]) | 112.9 |

### CSc1cnnc(Cl)n1

| bond | radicals formed | bond dissociation enthalpy (kcal/mol) |
| --- | --- | --- |
| C-S | methyl radical ([CH3]) + [S]c1cnnc(Cl)n1 | 79.6 |
| C-S | C[S] + Clc1n[c]cnn1 | 85.7 |
| C-Cl | CSc1cnn[c]n1 + chlorine atom ([Cl]) | 93.4 |
| C-H | [CH2]Sc1cnnc(Cl)n1 + hydrogen atom ([H]) | 95.7 |
| C-H | CSc1[c]nnc(Cl)n1 + hydrogen atom ([H]) | 109.5 |

### NS(=O)(=O)c1cnoc1

| bond | radicals formed | bond dissociation enthalpy (kcal/mol) |
| --- | --- | --- |
| N-S | amino radical ([NH2]) + O=[S](=O)c1cnoc1 | 78.7 |
| C-S | N[S](=O)=O + [c]1cnoc1 | 90.1 |
| N-H | [NH]S(=O)(=O)c1cnoc1 + hydrogen atom ([H]) | 106.6 |
| C-H | NS(=O)(=O)c1[c]noc1 + hydrogen atom ([H]) | 118.7 |
| C-H | NS(=O)(=O)c1[c]onc1 + hydrogen atom ([H]) | 120.7 |